**Bond dissociation enthalpies of NC(C(=O)OCC1CC1)[N+](=O)[O-], computed (isolated molecules, 298.15 K, ±0.5 kcal/mol)**

{"bond": "C-N", "radicals_formed": "N[CH]C(=O)OCC1CC1 + O=[N+][O-]", "bond_dissociation_enthalpy_kcal_per_mol": 42.2}
{"bond": "C-C", "radicals_formed": "N[CH][N+](=O)[O-] + O=[C]OCC1CC1", "bond_dissociation_enthalpy_kcal_per_mol": 74.0}
{"bond": "C-H", "radicals_formed": "N[C](C(=O)OCC1CC1)[N+](=O)[O-] + [H]", "bond_dissociation_enthalpy_kcal_per_mol": 81.8}
{"bond": "C-N", "radicals_formed": "[NH2] + O=C([CH][N+](=O)[O-])OCC1CC1", "bond_dissociation_enthalpy_kcal_per_mol": 90.6}
{"bond": "C-O", "radicals_formed": "NC(C([O])=O)[N+](=O)[O-] + [CH2]C1CC1", "bond_dissociation_enthalpy_kcal_per_mol": 91.9}
{"bond": "C-H", "radicals_formed": "NC(C(=O)O[CH]C1CC1)[N+](=O)[O-] + [H]", "bond_dissociation_enthalpy_kcal_per_mol": 97.8}
{"bond": "C-C", "radicals_formed": "[CH2]OC(=O)C(N)[N+](=O)[O-] + [CH]1CC1", "bond_dissociation_enthalpy_kcal_per_mol": 100.3}
{"bond": "C-O", "radicals_formed": "NC([C]=O)[N+](=O)[O-] + [O]CC1CC1", "bond_dissociation_enthalpy_kcal_per_mol": 102.5}
{"bond": "N-H", "radicals_formed": "[NH]C(C(=O)OCC1CC1)[N+](=O)[O-] + [H]", "bond_dissociation_enthalpy_kcal_per_mol": 107.0}
{"bond": "C-H", "radicals_formed": "NC(C(=O)OC[C]1CC1)[N+](=O)[O-] + [H]", "bond_dissociation_enthalpy_kcal_per_mol": 108.3}
{"bond": "C-H", "radicals_formed": "NC(C(=O)OCC1[CH]C1)[N+](=O)[O-] + [H]", "bond_dissociation_enthalpy_kcal_per_mol": 109.4}